Dissociation curves, computed (isolated molecules, molecules kept rigid in the shapes that they have in contact, zero with the same shapes far apart, machine-learned potential, ±0.1 kcal/mol)

O=[N+]([O-])C(Cl)Cl and CC, Cl···C:

distance (Å)  interaction energy (kcal/mol)
3.45          -1.1
3.65          -2.1
3.85          -2.3
4.05          -2.1
4.25          -1.9
4.55          -1.5
4.85          -1.1
5.35          -0.6
5.85          -0.4
6.85          -0.1
7.85          -0.1
9.85          0.0

OC=O and CSSC, H···S:

distance (Å)  interaction energy (kcal/mol)
1.90          -3.3
2.10          -7.2
2.30          -8.1
2.50          -7.6
2.70          -6.7
3.00          -5.1
3.30          -3.8
3.80          -2.2
4.30          -1.3
5.30          -0.6
6.30          -0.3
8.30          -0.1

S and c1ccsc1, S···S:

distance (Å)  interaction energy (kcal/mol)
3.68          -1.6
3.88          -2.6
4.08          -2.9
4.28          -2.7
4.48          -2.4
4.78          -1.9
5.08          -1.4
5.58          -0.9
6.08          -0.6
7.08          -0.2
8.08          -0.1
10.08         0.0

O=C1C[C@@H](S)N1 and CC, C···C:

distance (Å)  interaction energy (kcal/mol)
3.30          -0.8
3.50          -2.0
3.70          -2.3
3.90          -2.1
4.10          -1.8
4.40          -1.4
4.70          -1.0
5.20          -0.5
5.70          -0.3
6.70          -0.1
7.70          -0.1
9.70          0.0

C=C and O=c1cccc[nH]1, C···H:

distance (Å)  interaction energy (kcal/mol)
2.08          -2.4
2.28          -4.1
2.48          -4.5
2.68          -4.3
2.88          -3.8
3.18          -3.0
3.48          -2.2
3.98          -1.3
4.48          -0.8
5.48          -0.3
6.48          -0.2
8.48          0.0

CN and COC=O, N···O:

distance (Å)  interaction energy (kcal/mol)
2.73          -2.2
2.93          -4.1
3.13          -4.5
3.33          -4.3
3.53          -3.8
3.83          -2.9
4.13          -2.2
4.63          -1.3
5.13          -0.8
6.13          -0.4
7.13          -0.2
9.13          -0.1